## Calculated electron affinities of radicals (gas phase, 298.15 K, from a machine-learned potential, ±0.5 kcal/mol)

radical	anion	electron affinity (kcal/mol)
CC(C)C1CO[C](C(N)=O)C1	CC(C)C1CO[C-](C(N)=O)C1	20.0
CC(C)C1COC(C[NH])C1	CC(C)C1COC(C[NH-])C1	21.5
CC(C)C1COC(C([NH])=O)C1	CC(C)C1COC(C([NH-])=O)C1	69.4